Enthalpies of homolysis of C=C(COC=CN)c1ccccc1, calculated (isolated molecules, 298.15 K, from a machine-learned potential, ±0.02 eV)

bond  radicals formed                                enthalpy of homolysis (eV)
C-O   [CH2]C(=C)c1ccccc1 + NC=C[O]                   1.521
C-H   C=C([CH]OC=CN)c1ccccc1 + [H] (hydrogen atom)   3.551
N-H   C=C(COC=C[NH])c1ccccc1 + [H] (hydrogen atom)   3.632
C-C   C=[C]c1ccccc1 + [CH2]OC=CN                     3.893
C-O   C=C(C[O])c1ccccc1 + [CH]=CN                    4.350
C-N   [CH]=COCC(=C)c1ccccc1 + [NH2] (amino radical)  4.392
C-H   C=C(COC=[C]N)c1ccccc1 + [H] (hydrogen atom)    4.618
C-H   C=C(CO[C]=CN)c1ccccc1 + [H] (hydrogen atom)    4.719
C-H   [CH]=C(COC=CN)c1ccccc1 + [H] (hydrogen atom)   4.815
C-H   C=C(COC=CN)c1[c]cccc1 + [H] (hydrogen atom)    4.819
C-H   C=C(COC=CN)c1c[c]ccc1 + [H] (hydrogen atom)    4.885
C-H   C=C(COC=CN)c1cc[c]cc1 + [H] (hydrogen atom)    4.894
C-C   C=[C]COC=CN + [c]1ccccc1 (phenyl radical)      4.991